Calculated electron affinities of radicals (isolated molecules, 298.15 K, machine-learned potential, ±3 kJ/mol)

radical: anion; electron affinity (kJ/mol)
CC(C)c1ccc2nc([NH])[nH]c2c1: CC(C)c1ccc2nc([NH-])[nH]c2c1; 209
CC(C)c1ccc2c(c1)[N]C(N(C)C)=N2: CC(C)c1ccc2nc(N(C)C)[n-]c2c1; 235
CC(C)c1ccc2c(c1)[N]C(N)=N2: CC(C)c1ccc2nc(N)[n-]c2c1; 249
CC(C)c1ccc2nc([O])[nH]c2c1: CC(C)c1ccc2nc([O-])[nH]c2c1; 255
[CH2]S(=O)(=O)c1nc2ccc(C(C)C)cc2[nH]1: [CH2-]S(=O)(=O)c1nc2ccc(C(C)C)cc2[nH]1; 266
CC(C)c1ccc2c(c1)[N]C(O)=N2: CC(C)c1ccc2nc(O)[n-]c2c1; 283
CC(C)c1ccc2c(c1)[N]C(C1CC1)=N2: CC(C)c1ccc2nc(C3CC3)[n-]c2c1; 284
CC(C)c1ccc2c(c1)[N]C=N2: CC(C)c1ccc2nc[n-]c2c1; 299
CC(C)c1ccc2c(c1)[N]C(C(F)(F)F)=N2: CC(C)c1ccc2nc(C(F)(F)F)[n-]c2c1; 348
CC(C)c1ccc2c(c1)[N]C(S(C)(=O)=O)=N2: CC(C)c1ccc2nc(S(C)(=O)=O)[n-]c2c1; 367
CC(C)c1ccc2c(c1)[N]C(C(=O)O)=N2: CC(C)c1ccc2nc(C(=O)O)[n-]c2c1; 370
CC(C)c1ccc2nc(C([O])=O)[nH]c2c1: CC(C)c1ccc2nc(C(=O)[O-])[nH]c2c1; 393